Conformers (calculated, isolated molecules, atoms numbered as in the SMILES, hydrogens last, ±0.004 eV):

**CS(=O)(=O)[C@@H](Br)CCOC(F)(F)F**

conformer	shape	energy above the lowest (eV)
1	C1-S2-C5-Br6 56°; S2-C5-C7-C8 174°; C5-C7-C8-O9 -58°; C7-C8-O9-C10 -178°; C8-O9-C10-F11 61°	0.000
2	C1-S2-C5-Br6 58°; S2-C5-C7-C8 174°; C5-C7-C8-O9 -55°; C7-C8-O9-C10 -102°; C8-O9-C10-F11 176°	0.040
3	C1-S2-C5-Br6 -60°; S2-C5-C7-C8 171°; C5-C7-C8-O9 -58°; C7-C8-O9-C10 178°; C8-O9-C10-F11 61°	0.056
4	C1-S2-C5-Br6 62°; S2-C5-C7-C8 -61°; C5-C7-C8-O9 -169°; C7-C8-O9-C10 -177°; C8-O9-C10-F11 -59°	0.083
5	C1-S2-C5-Br6 55°; S2-C5-C7-C8 171°; C5-C7-C8-O9 -178°; C7-C8-O9-C10 179°; C8-O9-C10-F11 179°	0.087

**C=C[C@@H](C[C@H](C=C)C(C)(C)C)OC(F)(F)F**

conformer	shape	energy above the lowest (eV)
1	C1-C2-C3-C4 122°; C2-C3-C4-C5 -65°; C3-C4-C5-C6 -64°; C4-C5-C6-C7 119°; C4-C5-C8-C9 60°	0.000
2	C1-C2-C3-C4 119°; C2-C3-C4-C5 -63°; C3-C4-C5-C6 -66°; C4-C5-C6-C7 -23°; C4-C5-C8-C9 -65°	0.042
3	C1-C2-C3-C4 116°; C2-C3-C4-C5 -167°; C3-C4-C5-C6 -70°; C4-C5-C6-C7 128°; C4-C5-C8-C9 -180°	0.102
4	C1-C2-C3-C4 114°; C2-C3-C4-C5 61°; C3-C4-C5-C6 -91°; C4-C5-C6-C7 126°; C4-C5-C8-C9 -65°	0.108
5	C1-C2-C3-C4 124°; C2-C3-C4-C5 -65°; C3-C4-C5-C6 -65°; C4-C5-C6-C7 119°; C4-C5-C8-C9 59°	0.115

**C=C[C@H](C[C@H](C=C)C(C)(C)C)OC(F)(F)F**

conformer	shape	energy above the lowest (eV)
1	C1-C2-C3-C4 -114°; C2-C3-C4-C5 172°; C3-C4-C5-C6 -73°; C4-C5-C6-C7 114°; C4-C5-C8-C9 -66°	0.000
2	C1-C2-C3-C4 112°; C2-C3-C4-C5 168°; C3-C4-C5-C6 -74°; C4-C5-C6-C7 113°; C4-C5-C8-C9 176°	0.002
3	C1-C2-C3-C4 -7°; C2-C3-C4-C5 172°; C3-C4-C5-C6 -75°; C4-C5-C6-C7 115°; C4-C5-C8-C9 -65°	0.044
4	C1-C2-C3-C4 -116°; C2-C3-C4-C5 173°; C3-C4-C5-C6 -68°; C4-C5-C6-C7 -23°; C4-C5-C8-C9 -66°	0.049
5	C1-C2-C3-C4 124°; C2-C3-C4-C5 -68°; C3-C4-C5-C6 -97°; C4-C5-C6-C7 116°; C4-C5-C8-C9 178°	0.119